# Calculated reaction energies (isolated molecules, 298.15 K, from a machine-learned potential, ±2 kJ/mol)

reaction	type	reaction enthalpy (kJ/mol)	Gibbs energy of reaction (kJ/mol)
OC=NO + hydrogen, [H][H] ⇌ OCNO	hydrogenation of the C=N bond	-41	-6
OCCC=NO + chlorine, ClCl ⇌ ON=CCC(O)Cl + hydrogen chloride, Cl	chlorination of a saturated carbon	-138	-134
OCCC=NO + methane, C ⇌ CC=NO + ethanol, CCO	exchange of groups with methane	15	5
ON=CC1CC1 + hydrogen, [H][H] ⇌ CC(C)C=NO	opening of the three-membered ring with hydrogen	-154	-122
ON=CC1CC1 + methane, C ⇌ C=NO + methylcyclopropane, CC1CC1	exchange of groups with methane	33	26